**Electron affinities of radicals (calculated, isolated molecules, 298.15 K, from a machine-learned potential, ±0.5 kcal/mol)**

radical,anion,electron affinity (kcal/mol)
CC(=O)C=C([O])CC(=O)O,CC(=O)C=C([O-])CC(=O)O,83.1
CC(=O)C=C(O)[CH]C(=O)O,CC(=O)C=C(O)[CH-]C(=O)O,68.4
CC(=O)C=C([O])CN,CC(=O)C=C([O-])CN,67.8